**Conformers, computed (gas phase, atoms numbered as in the SMILES, hydrogens last, ±0.1 kcal/mol)**

**CCO[C@H]1CCCC[C@H]1OC(F)(F)F**

| conformer | shape | ΔE (kcal/mol) |
| --- | --- | --- |
| 1 | C1-C2-O3-C4 178°; C2-O3-C4-C5 85°; C8-C9-O10-C11 -175°; C9-O10-C11-F12 43°; O3 on C4 axial; O10 on C9 equatorial | 0.00 |
| 2 | C1-C2-O3-C4 176°; C2-O3-C4-C5 75°; C8-C9-O10-C11 -108°; C9-O10-C11-F12 -64°; O3 on C4 equatorial; O10 on C9 axial | 0.12 |
| 3 | C1-C2-O3-C4 81°; C2-O3-C4-C5 99°; C8-C9-O10-C11 -132°; C9-O10-C11-F12 62°; O3 on C4 axial; O10 on C9 equatorial | 0.22 |
| 4 | C1-C2-O3-C4 -85°; C2-O3-C4-C5 156°; C8-C9-O10-C11 -114°; C9-O10-C11-F12 -60°; O3 on C4 equatorial; O10 on C9 axial | 0.61 |
| 5 | C1-C2-O3-C4 174°; C2-O3-C4-C5 72°; C8-C9-O10-C11 -157°; C9-O10-C11-F12 27°; O3 on C4 equatorial; O10 on C9 axial | 1.93 |

**O=[N+]([O-])[C@H]1CCN(C(F)(F)F)C1**

| conformer | shape | ΔE (kcal/mol) |
| --- | --- | --- |
| 1 | O1-N2-C4-C5 -47°; C6-N7-C8-F9 -179° | 0.00 |
| 2 | O1-N2-C4-C5 108°; C6-N7-C8-F9 177° | 0.92 |
| 3 | O1-N2-C4-C5 12°; C6-N7-C8-F9 -65° | 1.32 |

**COc1c(C)ncc2c1[C@H](N)C2**

| conformer | shape | ΔE (kcal/mol) |
| --- | --- | --- |
| 1 | C1-O2-C3-C4 172°; C9-C10-N11-H21 -172° | 0.00 |
| 2 | C1-O2-C3-C4 -179°; C9-C10-N11-H21 79° | 1.33 |
| 3 | C1-O2-C3-C4 -175°; C9-C10-N11-H21 -156° | 2.68 |

**COC(=O)[C@H]1[C@H](C)[C@](C)(CNc2nncs2)CS[C@H]1F**

| conformer | shape | ΔE (kcal/mol) |
| --- | --- | --- |
| 1 | C1-O2-C3-O4 -2°; O2-C3-C5-C6 163°; C6-C8-C10-N11 -171°; C8-C10-N11-C12 -108°; C10-N11-C12-N13 13°; C3 on C5 equatorial; C7 on C6 equatorial; C9 on C8 equatorial; C10 on C8 axial; F20 on C19 axial | 0.00 |
| 2 | C1-O2-C3-O4 -2°; O2-C3-C5-C6 163°; C6-C8-C10-N11 -55°; C8-C10-N11-C12 163°; C10-N11-C12-N13 -14°; C3 on C5 equatorial; C7 on C6 equatorial; C9 on C8 equatorial; C10 on C8 axial; F20 on C19 axial | 0.07 |
| 3 | C1-O2-C3-O4 -1°; O2-C3-C5-C6 163°; C6-C8-C10-N11 68°; C8-C10-N11-C12 -117°; C10-N11-C12-N13 14°; C3 on C5 equatorial; C7 on C6 equatorial; C9 on C8 equatorial; C10 on C8 axial; F20 on C19 axial | 1.19 |
| 4 | C1-O2-C3-O4 1°; O2-C3-C5-C6 -34°; C6-C8-C10-N11 -178°; C8-C10-N11-C12 153°; C10-N11-C12-N13 148°; C3 on C5 equatorial; C7 on C6 equatorial; C9 on C8 equatorial; C10 on C8 axial; F20 on C19 axial | 1.64 |

**C#CCN(C)C(=O)CC(C)C**

| conformer | shape | ΔE (kcal/mol) |
| --- | --- | --- |
| 1 | C2-C3-N4-C5 -63°; C3-N4-C6-O7 8°; N4-C6-C8-C9 172°; C6-C8-C9-C10 167° | 0.00 |
| 2 | C2-C3-N4-C5 -78°; C3-N4-C6-O7 -171°; N4-C6-C8-C9 -174°; C6-C8-C9-C10 70° | 0.07 |
| 3 | C2-C3-N4-C5 -75°; C3-N4-C6-O7 -165°; N4-C6-C8-C9 173°; C6-C8-C9-C10 166° | 0.08 |
| 4 | C2-C3-N4-C5 66°; C3-N4-C6-O7 -3°; N4-C6-C8-C9 168°; C6-C8-C9-C10 168° | 0.11 |
| 5 | C2-C3-N4-C5 65°; C3-N4-C6-O7 -1°; N4-C6-C8-C9 -173°; C6-C8-C9-C10 71° | 0.20 |

**C=C(C)CS(C)(=O)=O**

| conformer | shape | ΔE (kcal/mol) |
| --- | --- | --- |
| 1 | C1-C2-C4-S5 -103°; C2-C4-S5-C6 63° | 0.00 |
| 2 | C1-C2-C4-S5 -92°; C2-C4-S5-C6 -176° | 1.41 |
| 3 | C1-C2-C4-S5 -72°; C2-C4-S5-C6 -53° | 1.77 |
| 4 | C1-C2-C4-S5 116°; C2-C4-S5-C6 87° | 2.76 |
| 5 | C1-C2-C4-S5 0°; C2-C4-S5-C6 -180° | 4.01 |